## Calculated conformers (gas phase, atoms numbered as in the SMILES, hydrogens last, ±0.4 kJ/mol)

### CCC(=N)OCCC(=O)O

conformer: shape, relative energy (kJ/mol)
- 1: C1-C2-C3-N4 -115°; C2-C3-O5-C6 -177°; C3-O5-C6-C7 -75°; O5-C6-C7-C8 132°; C6-C7-C8-O9 123°; hydrogen bond O10-H···N4 1.80 Å, 0.0
- 2: C1-C2-C3-N4 -114°; C2-C3-O5-C6 -177°; C3-O5-C6-C7 79°; O5-C6-C7-C8 65°; C6-C7-C8-O9 28°, 3.2
- 3: C1-C2-C3-N4 -116°; C2-C3-O5-C6 178°; C3-O5-C6-C7 -179°; O5-C6-C7-C8 69°; C6-C7-C8-O9 24°, 3.9
- 4: C1-C2-C3-N4 -115°; C2-C3-O5-C6 -177°; C3-O5-C6-C7 -79°; O5-C6-C7-C8 -173°; C6-C7-C8-O9 3°, 4.1
- 5: C1-C2-C3-N4 -113°; C2-C3-O5-C6 -178°; C3-O5-C6-C7 -178°; O5-C6-C7-C8 -178°; C6-C7-C8-O9 6°, 6.2

### CCC(=N)OCCC(C)=O

- 1: C1-C2-C3-N4 -109°; C2-C3-O5-C6 -173°; C3-O5-C6-C7 92°; O5-C6-C7-C8 -64°; C6-C7-C8-C9 -81°, 0.0
- 2: C1-C2-C3-N4 -113°; C2-C3-O5-C6 -176°; C3-O5-C6-C7 -79°; O5-C6-C7-C8 -172°; C6-C7-C8-C9 -173°, 0.1
- 3: C1-C2-C3-N4 117°; C2-C3-O5-C6 -179°; C3-O5-C6-C7 -79°; O5-C6-C7-C8 -174°; C6-C7-C8-C9 -179°, 0.2
- 4: C1-C2-C3-N4 116°; C2-C3-O5-C6 177°; C3-O5-C6-C7 -176°; O5-C6-C7-C8 57°; C6-C7-C8-C9 44°, 0.8
- 5: C1-C2-C3-N4 -118°; C2-C3-O5-C6 -178°; C3-O5-C6-C7 -81°; O5-C6-C7-C8 -68°; C6-C7-C8-C9 157°, 1.1

### CCC(=N)OCS

- 1: C1-C2-C3-N4 109°; C2-C3-O5-C6 177°; C3-O5-C6-S7 -78°; O5-C6-S7-H16 78°, 0.0
- 2: C1-C2-C3-N4 -117°; C2-C3-O5-C6 -180°; C3-O5-C6-S7 -78°; O5-C6-S7-H16 78°, 0.6
- 3: C1-C2-C3-N4 -117°; C2-C3-O5-C6 -179°; C3-O5-C6-S7 177°; O5-C6-S7-H16 74°, 9.9
- 4: C1-C2-C3-N4 -117°; C2-C3-O5-C6 -178°; C3-O5-C6-S7 -178°; O5-C6-S7-H16 -74°, 10.1

### CCC(=N)OCc1ccc(F)cc1

- 1: C1-C2-C3-N4 -110°; C2-C3-O5-C6 -174°; C3-O5-C6-C7 85°; O5-C6-C7-C8 80°, 0.0
- 2: C1-C2-C3-N4 -116°; C2-C3-O5-C6 179°; C3-O5-C6-C7 -84°; O5-C6-C7-C8 -75°, 0.8
- 3: C1-C2-C3-N4 113°; C2-C3-O5-C6 178°; C3-O5-C6-C7 -179°; O5-C6-C7-C8 -94°, 1.8
- 4: C1-C2-C3-N4 -118°; C2-C3-O5-C6 -179°; C3-O5-C6-C7 178°; O5-C6-C7-C8 86°, 1.9

### CCCC(=N)OCC(=O)O

- 1: C1-C2-C3-C4 63°; C2-C3-C4-N5 -112°; C3-C4-O6-C7 -176°; C4-O6-C7-C8 74°; O6-C7-C8-O9 10°, 0.0
- 2: C1-C2-C3-C4 -179°; C2-C3-C4-N5 -112°; C3-C4-O6-C7 172°; C4-O6-C7-C8 83°; O6-C7-C8-O9 118°; hydrogen bond O10-H···N5 1.78 Å, 3.5
- 3: C1-C2-C3-C4 179°; C2-C3-C4-N5 -116°; C3-C4-O6-C7 177°; C4-O6-C7-C8 -73°; O6-C7-C8-O9 -11°, 4.5
- 4: C1-C2-C3-C4 -60°; C2-C3-C4-N5 -74°; C3-C4-O6-C7 -167°; C4-O6-C7-C8 -83°; O6-C7-C8-O9 -119°; hydrogen bond O10-H···N5 1.77 Å, 5.9

### CCCC(=N)OCC(C)C

- 1: C1-C2-C3-C4 58°; C2-C3-C4-N5 -121°; C3-C4-O6-C7 -178°; C4-O6-C7-C8 179°; O6-C7-C8-C9 177°, 0.0
- 2: C1-C2-C3-C4 -59°; C2-C3-C4-N5 119°; C3-C4-O6-C7 178°; C4-O6-C7-C8 179°; O6-C7-C8-C9 -64°, 1.3
- 3: C1-C2-C3-C4 -180°; C2-C3-C4-N5 -112°; C3-C4-O6-C7 -178°; C4-O6-C7-C8 178°; O6-C7-C8-C9 176°, 1.6
- 4: C1-C2-C3-C4 -180°; C2-C3-C4-N5 -110°; C3-C4-O6-C7 -178°; C4-O6-C7-C8 -179°; O6-C7-C8-C9 63°, 1.9
- 5: C1-C2-C3-C4 70°; C2-C3-C4-N5 14°; C3-C4-O6-C7 -178°; C4-O6-C7-C8 176°; O6-C7-C8-C9 174°, 2.5